## Binding of pairs of molecules (computed, gas phase, best geometry found, against the relaxed molecules far apart, from a machine-learned potential, ±0.4 kJ/mol)

| pair | interaction energy (kJ/mol) | closest contact |
| --- | --- | --- |
| CS/C=[N+](/C)[O-] with Oc1ccccc1 | -55.5 | O···H 1.77 Å |
| CN with COC=O | -18.6 | H···O 2.29 Å |
| O=CC1CCC1 with CC(=O)O | -39.9 | O···H 1.78 Å |
| [Cl-] with CBr | -47.8 | Cl···H 2.94 Å |

15
CN and COC=O, interaction energy -18.6 kJ/mol
C -0.206 -0.609 -1.924
N -1.176 0.317 -1.345
H 0.671 -0.658 -1.280
H -0.576 -1.629 -2.065
H 0.124 -0.230 -2.889
H -1.514 -0.053 -0.466
H -1.977 0.404 -1.955
C 0.715 1.324 1.366
O 1.335 0.050 1.626
C 0.501 -0.983 1.657
O -0.688 -0.936 1.479
H 0.250 1.327 0.384
H -0.035 1.529 2.125
H 1.520 2.047 1.419
H 1.057 -1.900 1.870

22
O=CC1CCC1 and CC(=O)O, interaction energy -39.9 kJ/mol
O -1.565 0.274 -1.760
C -1.849 0.495 -0.601
C -0.884 0.755 0.496
C -1.243 1.865 1.516
C -0.728 0.942 2.639
C -0.926 -0.250 1.679
H -2.913 0.494 -0.299
H 0.124 0.852 0.103
H -2.325 1.993 1.580
H -0.775 2.837 1.380
H -1.270 0.935 3.581
H 0.329 1.113 2.836
H -0.186 -1.043 1.650
H -1.923 -0.680 1.787
C 2.882 -1.722 -2.218
C 1.552 -1.225 -1.735
O 1.087 -1.456 -0.642
O 0.934 -0.482 -2.655
H 3.338 -2.344 -1.457
H 2.749 -2.285 -3.139
H 3.524 -0.872 -2.443
H 0.067 -0.195 -2.299